# Conformers (calculated, isolated molecules, atoms numbered as in the SMILES, hydrogens last, machine-learned potential, ±0.1 kcal/mol)

## C=C(C)CO[P@@](=O)(O)OC

conformer  shape                                                                                         energy above the lowest (kcal/mol)
1          C1-C2-C4-O5 -125°; C2-C4-O5-P6 178°; C4-O5-P6-O7 -44°; O5-P6-O8-H18 -150°; O5-P6-O9-C10 78°   0.00
2          C1-C2-C4-O5 1°; C2-C4-O5-P6 167°; C4-O5-P6-O7 -43°; O5-P6-O8-H18 -149°; O5-P6-O9-C10 77°      0.05
3          C1-C2-C4-O5 -1°; C2-C4-O5-P6 -175°; C4-O5-P6-O7 48°; O5-P6-O8-H18 -105°; O5-P6-O9-C10 173°    0.12
4          C1-C2-C4-O5 121°; C2-C4-O5-P6 -73°; C4-O5-P6-O7 -38°; O5-P6-O8-H18 -121°; O5-P6-O9-C10 -55°   0.36
5          C1-C2-C4-O5 125°; C2-C4-O5-P6 162°; C4-O5-P6-O7 -180°; O5-P6-O8-H18 -107°; O5-P6-O9-C10 178°  0.65

## C[C@@H](O)C(=O)OCBr

conformer  shape                                                                                                      energy above the lowest (kcal/mol)
1          C1-C2-O3-H13 108°; C1-C2-C4-O5 -110°; C2-C4-O6-C7 -174°; C4-O6-C7-Br8 84°; hydrogen bond O3-H···O5 2.10 Å  0.00
2          C1-C2-O3-H13 135°; C1-C2-C4-O5 -126°; C2-C4-O6-C7 176°; C4-O6-C7-Br8 -83°; hydrogen bond O3-H···O5 2.10 Å  0.20
3          C1-C2-O3-H13 171°; C1-C2-C4-O5 31°; C2-C4-O6-C7 -175°; C4-O6-C7-Br8 85°                                    2.09
4          C1-C2-O3-H13 124°; C1-C2-C4-O5 -121°; C2-C4-O6-C7 180°; C4-O6-C7-Br8 175°; hydrogen bond O3-H···O5 2.07 Å  2.09
5          C1-C2-O3-H13 74°; C1-C2-C4-O5 85°; C2-C4-O6-C7 179°; C4-O6-C7-Br8 86°                                      2.64